# Conformers of COC(=O)/C=N\Cc1ccc(OC)cc1, computed (gas phase, atoms numbered as in the SMILES, hydrogens last, ±0.1 kcal/mol)

conformer: shape | energy above the lowest (kcal/mol)
- 1: C1-O2-C3-O4 1°; O2-C3-C5-N6 162°; C5-N6-C7-C8 104°; N6-C7-C8-C9 74°; C10-C11-O12-C13 -179° | 0.00
- 2: C1-O2-C3-O4 1°; O2-C3-C5-N6 166°; C5-N6-C7-C8 -156°; N6-C7-C8-C9 141°; C10-C11-O12-C13 1° | 0.52
- 3: C1-O2-C3-O4 -1°; O2-C3-C5-N6 -167°; C5-N6-C7-C8 163°; N6-C7-C8-C9 -160°; C10-C11-O12-C13 179° | 0.52
- 4: C1-O2-C3-O4 4°; O2-C3-C5-N6 51°; C5-N6-C7-C8 56°; N6-C7-C8-C9 40°; C10-C11-O12-C13 0° | 1.87